**Reaction energies, computed (gas phase, 298.15 K, machine-learned potential, ±3 kJ/mol)**

| reaction | type | reaction enthalpy (kJ/mol) | ΔG (kJ/mol) |
| --- | --- | --- | --- |
| OCc1nc2ccc(C(F)(F)F)cc2[nH]1 + chlorine (ClCl) → OC(Cl)c1nc2ccc(C(F)(F)F)cc2[nH]1 + hydrogen chloride (Cl) | chlorination of a saturated carbon | -134.6 | -129.2 |
| OCc1nc2ccc(C3CC3)cc2[nH]1 → O=Cc1nc2ccc(C3CC3)cc2[nH]1 + hydrogen ([H][H]) | loss of hydrogen from the alcohol | 63.2 | 28.8 |